Acidities, calculated (gas phase, 298.15 K, ±0.5 kcal/mol)

CCC1CCCC(C(=O)OC)O1

ion formed	atom	deprotonation enthalpy (kcal/mol)
CCC1CCC[C-](C(=O)OC)O1	C	371.4

NC1CCOCC1

ion formed	atom	deprotonation enthalpy (kcal/mol)
[NH-]C1CCOCC1	N	391.6